# Isomers, computed (gas phase, 298.15 K)

## C6H5N3O (±0.5 kcal/mol)

| isomer | ΔH relative to the lowest isomer listed (kcal/mol) |
| --- | --- |
| N#Cc1cc([C@H]2CO2)[nH]n1 | 29.4 |
| CC(=O)c1cc(C#N)[nH]n1 | 0.0 |

## C7H8O5 (±0.2 kcal/mol)

| isomer | ΔH relative to the lowest isomer listed (kcal/mol) |
| --- | --- |
| CC(=O)OC(=O)/C=C\[C@H](O)C=O | 0.0 |
| CC(=O)OC(=O)/C=C/[C@H](O)C=O | 0.3 |

## C5H8BN3O2 (±0.5 kcal/mol)

| isomer | ΔH relative to the lowest isomer listed (kcal/mol) |
| --- | --- |
| NNc1ccc(B(O)O)nc1 | 13.2 |
| N#CC[C@](N)(C#N)CB(O)O | 0.0 |

## C12H20FNO3 (±0.7 kcal/mol)

| isomer | ΔH relative to the lowest isomer listed (kcal/mol) |
| --- | --- |
| COC[C@]1(C(=O)OC)CC[C@H]2C[C@@H](F)N[C@H]2C1 | 1.7 |
| CCO[C@H]1OC[C@H]2[C@H](CC[C@H]2NC(C)=O)[C@@H]1F | 0.0 |

## C9H13F3O (±0.6 kcal/mol)

| isomer | ΔH relative to the lowest isomer listed (kcal/mol) |
| --- | --- |
| CC(C)(C)/C=C/C(=O)CC(F)(F)F | 0.0 |
| C=C[C@H](CO)C[C@@H](C=C)C(F)(F)F | 21.7 |

## C14H24N6O2 (±0.3 kcal/mol)

| isomer | ΔH relative to the lowest isomer listed (kcal/mol) |
| --- | --- |
| Cc1cn(C(=O)O[C@H]2CC[C@H]3CCNCN[C@@]3(NN)C2)cn1 | 0.0 |
| Cc1cn(C(=O)O[C@H]2CC[C@@H]3CCNCN[C@]3(NN)C2)cn1 | 0.5 |
| Cc1cn(C(=O)O[C@H]2CC[C@@H]3CCNCN[C@@]3(NN)C2)cn1 | 0.8 |
| Cc1cn(C(=O)O[C@H]2CC[C@H]3CCNCN[C@]3(NN)C2)cn1 | 1.9 |

## C5H10ClNO2 (±0.4 kcal/mol)

| isomer | ΔH relative to the lowest isomer listed (kcal/mol) |
| --- | --- |
| COCN(C=O)CCCl | 20.3 |
| COC[C@H](Cl)CC(N)=O | 9.1 |
| CC(=O)N[C@H](Cl)CCO | 0.0 |
| CO[C@H](Cl)CNC(C)=O | 8.0 |
| COC(=O)[C@H](Cl)CCN | 11.1 |
| CC(=O)OC[C@H](Cl)CN | 3.6 |
| COCCN(C=O)CCl | 22.8 |
| COCCC(=N)OCCl | 33.4 |

## C5H8FN (±0.17 kcal/mol)

| isomer | ΔH relative to the lowest isomer listed (kcal/mol) |
| --- | --- |
| F[C@H]1CC[C@@H]2N[C@H]12 | 0.0 |
| F[C@H]1CC[C@H]2N[C@@H]12 | 1.8 |